**Computed reaction energies (gas phase, 298.15 K, ±0.6 kcal/mol)**

reaction: type; heat of reaction (kcal/mol)
CC=CC(=O)N=[N+]=[N-] + Br (hydrogen bromide) → CC(Br)CC(=O)N=[N+]=[N-]: addition of hydrogen bromide to the C=C bond; -14.7
CC=CC(=O)N=[N+]=[N-] + [H][H] (hydrogen) → CCCC(=O)N=[N+]=[N-]: hydrogenation of the C=C bond; -26.5
CN=NC[Si](C)(C)C + ClCl (chlorine) → C[Si](C)(C)CN=NCCl + Cl (hydrogen chloride): chlorination of a saturated carbon; -27.6
CN=NC[Si](C)(C)C + ClCl (chlorine) → CN=NC[Si](C)(C)CCl + Cl (hydrogen chloride): chlorination of a saturated carbon; -25.5
O=CC1CCN(Br)C1 + C (methane) → C=O (formaldehyde) + CC1CCN(Br)C1: exchange of groups with methane; 9.6
O=CC1CCN(Br)C1 + NO (hydroxylamine) → ON=CC1CCN(Br)C1 + O (water): oxime formation; -13.4
CSC=CCN(C)C + [H][H] (hydrogen) → CSCCCN(C)C: hydrogenation of the C=C bond; -27.5
CSC=CCN(C)C + OO (hydrogen peroxide) → CN(C)CC=CS(C)=O + O (water): oxidation of the sulfur atom with hydrogen peroxide; -50.9